Vibrations of c1coc(NC[C@H]2CCC[C@H]3OCNC[C@H]23)n1, C12H19N3O2 (computed, isolated molecules, harmonic)

Vibrational wavenumbers, cm⁻¹: 17, 40, 67, 90, 144, 151, 172, 218, 281, 290, 301, 345, 364, 371, 384, 410, 431, 472, 489, 520, 546, 605, 632, 655, 700, 740, 757, 801, 845, 847, 866, 879, 903, 913, 928, 938, 969, 988, 991, 1018, 1036, 1065, 1078, 1083, 1090, 1112, 1124, 1131, 1146, 1168, 1178, 1186, 1200, 1207, 1232, 1260, 1264, 1272, 1291, 1304, 1329, 1334, 1350, 1363, 1367, 1374, 1380, 1385, 1397, 1411, 1412, 1418, 1420, 1491, 1492, 1494, 1497, 1504, 1508, 1510, 1553, 1592, 1676, 2917, 2990, 2999, 3003, 3013, 3018, 3022, 3037, 3042, 3060, 3082, 3093, 3117, 3125, 3131, 3273, 3316, 3524, 3659
Zero-point energy: 197.5 kcal/mol
Entropy at 298.15 K (vibrations below 60 cm^-1 counted as 60): 502.8 J/(mol K)
Rotational constants (GHz): 0.727, 0.323, 0.255